**Bond lengths and angles of OCCC(=S)Cc1ccc(F)cc1, computed (isolated molecules, atoms numbered as in the SMILES, hydrogens last)**

bond: length (Å)
- O1-C2: 1.408
- C2-C3: 1.534
- C3-C4: 1.505
- C4=S5: 1.629
- C4-C6: 1.508
- C6-C7: 1.512
- C7:C8: 1.392
- C8:C9: 1.392
- C9:C10: 1.381
- C10-F11: 1.342
- C10:C12: 1.384
- C12:C13: 1.388
- C13:C7: 1.396

angle: value (degrees)
- O1-C2-C3: 113.1
- C2-C3-C4: 112.8
- C3-C4-S5: 122.7
- C3-C4-C6: 116.0
- S5-C4-C6: 121.2
- C4-C6-C7: 109.7
- C6-C7-C8: 121.5
- C6-C7-C13: 119.6
- C8-C7-C13: 118.9
- C7-C8-C9: 121.0
- C8-C9-C10: 118.4
- C9-C10-F11: 118.9
- C9-C10-C12: 122.3
- F11-C10-C12: 118.8